Geometry of C[C@@H](O)c1nnnc(CO[C@@H]2C[C@@H]3CC[C@@H]3C[C@@H]2C#N)c1C#N, C16H19N5O2 (calculated, gas phase, Å, at the energy minimum):

Rotational constants (GHz): 0.588, 0.156, 0.149

42
C[C@@H](O)c1nnnc(CO[C@@H]2C[C@@H]3CC[C@@H]3C[C@@H]2C#N)c1C#N
H -2.6332 2.0431 3.6995
O -0.4511 -0.0941 1.0625
N 2.0498 -2.2563 0.6743
C 1.1490 -2.9443 -1.7701
C -1.1028 -2.0982 -1.2276
C 0.2625 -2.3524 -0.8833
C 0.5909 0.8658 1.2450
C -1.0817 3.3599 1.3475
C 0.4872 1.8571 0.0797
H -0.5349 3.2822 3.4367
H -1.6423 1.7561 0.0025
H -3.3188 3.2046 1.0744
C 0.4496 1.5877 2.5773
C 0.7978 -3.3877 -3.1698
N -2.2131 -1.9113 -1.4975
C 0.7680 -2.0402 0.3761
H 1.3846 2.1269 2.7544
H 0.9338 -2.6459 -5.1688
N 0.9178 0.5534 -2.1517
H -2.3430 1.1724 2.1796
H 0.3627 0.8453 3.3745
C 1.2018 -2.3133 -4.1688
C -0.8857 2.5377 0.0781
H 0.4682 -1.4196 2.3843
H 2.2797 -2.1581 -4.1216
H -0.6115 4.3379 1.2392
H 2.3344 -4.5500 -3.2041
C -0.0835 -1.4045 1.4424
C -2.1860 2.1086 2.7102
H 1.2747 2.6063 0.1983
H 1.5607 0.3619 1.2003
O 1.4054 -4.6301 -3.4458
N 2.8622 -2.7914 -0.2269
C 0.7324 1.1488 -1.1775
C -0.7113 2.5685 2.6302
H 0.7130 -1.3650 -3.9514
H -0.2772 -3.5584 -3.2220
H -2.7833 4.2013 2.4435
H -0.9881 3.1708 -0.8028
N 2.4233 -3.1459 -1.4133
C -2.5488 3.3307 1.8334
H -1.0131 -1.9602 1.5590